Relaxed molecules, calculated positions (bohr). Atoms in the order of the SMILES, hydrogens last

18
C8H7NO2
C 1.171 0.206 -8.708
C 1.564 0.240 -6.464
C 1.988 0.275 -3.795
O 4.380 0.565 -3.111
C 0.048 0.026 -2.121
C 0.535 0.062 0.564
O 2.687 0.321 1.436
C -1.696 -0.227 2.317
C -0.900 -0.144 5.082
C -3.083 -0.437 6.749
N -4.842 -0.671 8.026
H 0.831 0.176 -10.685
H 4.376 0.551 -1.240
H -1.851 -0.204 -2.823
H -3.055 1.268 1.898
H -2.645 -2.006 1.880
H 0.035 1.637 5.509
H 0.455 -1.638 5.483

Bonds of each atom but hydrogen, with their lengths:
C1: C2 2.278, H12 2.006
C2: C1 2.278, C3 2.703
C3: C2 2.703, O4 2.505, C5 2.574
O4: C3 2.505, H13 1.871
C5: C3 2.574, C6 2.729, H14 2.038
C6: C5 2.729, O7 2.336, C8 2.852
O7: C6 2.336
C8: C6 2.852, C9 2.878, H15 2.063, H16 2.063
C9: C8 2.878, C10 2.762, H17 2.056, H18 2.056
C10: C9 2.762, N11 2.186
N11: C10 2.186

Double bonds: C3=C5, C6=O7
Triple bonds: C1#C2, C10#N11

SMILES: C#C/C(O)=C/C(=O)CCC#N


28
C8H18NP
C -5.182 -5.418 2.032
C -2.972 -4.967 0.913
C -1.086 -3.062 1.807
C -0.584 -0.963 -0.129
C -2.928 0.680 -0.524
N -3.472 2.192 1.726
C 1.712 0.589 0.708
P 2.368 3.419 -1.218
C 3.436 1.898 -4.150
C 5.453 4.253 0.131
H -5.733 -4.389 3.713
H -6.484 -6.816 1.310
H -2.478 -6.024 -0.776
H -1.744 -2.191 3.557
H 0.703 -4.013 2.216
H -0.148 -1.850 -1.948
H -4.541 -0.552 -0.872
H -2.663 1.843 -2.218
H -2.356 3.748 1.734
H -5.271 2.829 1.660
H 3.392 -0.618 0.740
H 1.399 1.244 2.645
H 4.820 0.416 -3.774
H 4.286 3.311 -5.384
H 1.828 1.078 -5.143
H 5.202 4.905 2.067
H 6.756 2.654 0.127
H 6.284 5.795 -0.952

Bonds of each atom but hydrogen, with their lengths:
C1: C2 2.518, H11 2.047, H12 2.042
C2: C1 2.518, C3 2.826, H13 2.053
C3: C2 2.826, C4 2.899, H14 2.063, H15 2.067
C4: C3 2.899, C5 2.890, C7 2.895, H16 2.070
C5: C4 2.890, N6 2.765, H17 2.059, H18 2.072
N6: C5 2.765, H19 1.915, H20 1.910
C7: C4 2.895, P8 3.486, H21 2.069, H22 2.069
P8: C7 3.486, C9 3.471, C10 3.469
C9: P8 3.471, H23 2.062, H24 2.060, H25 2.060
C10: P8 3.469, H26 2.058, H27 2.063, H28 2.059

Double bond: C1=C2

SMILES: C=CC[C@@H](CN)CP(C)C


27
C12H11NO3
C -8.474 0.935 -2.384
O -5.960 0.370 -1.555
C -4.239 2.131 -2.103
O -4.780 4.077 -3.240
C -1.726 1.491 -1.225
C 0.215 3.096 -1.660
O -0.038 5.285 -2.878
C 2.897 2.651 -0.849
C 3.308 0.239 0.583
C 3.937 -1.983 -0.687
C 4.257 -4.233 0.618
C 3.944 -4.275 3.236
C 4.280 -6.594 4.601
N 4.551 -8.465 5.701
C 3.319 -2.065 4.531
C 3.004 0.171 3.200
H -9.595 -0.699 -1.870
H -8.508 1.233 -4.416
H -9.171 2.623 -1.442
H -1.435 -0.261 -0.235
H -1.835 5.429 -3.337
H 3.466 4.277 0.286
H 4.063 2.692 -2.551
H 4.174 -1.950 -2.717
H 4.746 -5.950 -0.371
H 3.087 -2.113 6.559
H 2.515 1.884 4.204

Bonds of each atom but hydrogen, with their lengths:
C1: O2 2.707, H17 2.047, H18 2.054, H19 2.055
O2: C1 2.707, C3 2.523
C3: O2 2.523, O4 2.318, C5 2.738
O4: C3 2.318
C5: C3 2.738, C6 2.556, H20 2.033
C6: C5 2.556, O7 2.518, C8 2.837
O7: C6 2.518, H21 1.860
C8: C6 2.837, C9 2.835, H22 2.063, H23 2.064
C9: C8 2.835, C10 2.635, C16 2.635
C10: C9 2.635, C11 2.621, H24 2.044
C11: C10 2.621, C12 2.637, H25 2.041
C12: C11 2.637, C13 2.712, C15 2.637
C13: C12 2.712, N14 2.187
N14: C13 2.187
C15: C12 2.637, C16 2.621, H26 2.042
C16: C9 2.635, C15 2.621, H27 2.045

Double bonds: C3=O4, C5=C6
Triple bond: C13#N14
Aromatic bonds: C9:C10, C9:C16, C10:C11, C11:C12, C12:C15, C15:C16

SMILES: COC(=O)/C=C(\O)Cc1ccc(C#N)cc1


26
C10H10O6
O -1.802 -3.339 8.070
C -0.185 -1.856 8.614
O 0.243 -0.993 10.967
C 1.696 -0.701 6.801
O 1.270 -1.551 4.306
C -0.770 -0.524 3.222
O -2.069 1.098 4.118
O -1.062 -1.632 0.970
C -3.028 -0.592 -0.551
O -2.245 1.563 -1.818
C -0.694 1.254 -3.881
C 0.578 -0.975 -4.450
C 2.092 -1.063 -6.604
C 2.356 1.034 -8.153
C 1.089 3.259 -7.542
C -0.434 3.374 -5.414
H -0.988 -1.790 12.051
H 1.584 1.348 6.931
H 3.588 -1.321 7.305
H -3.529 -2.099 -1.856
H -4.595 -0.032 0.642
H 0.453 -2.601 -3.229
H 3.082 -2.794 -7.044
H 3.542 0.946 -9.811
H 1.281 4.908 -8.730
H -1.441 5.077 -4.911

Bonds of each atom but hydrogen, with their lengths:
O1: C2 2.261
C2: O1 2.261, O3 2.543, C4 2.856
O3: C2 2.543, H17 1.824
C4: C2 2.856, O5 2.670, H18 2.056, H19 2.054
O5: C4 2.670, C6 2.528
C6: O5 2.528, O7 2.263, O8 2.527
O7: C6 2.263
O8: C6 2.527, C9 2.694
C9: O8 2.694, O10 2.620, H20 2.055, H21 2.048
O10: C9 2.620, C11 2.599
C11: O10 2.599, C12 2.629, C16 2.629
C12: C11 2.629, C13 2.634, H22 2.037
C13: C12 2.634, C14 2.620, H23 2.042
C14: C13 2.620, C15 2.632, H24 2.040
C15: C14 2.632, C16 2.619, H25 2.041
C16: C11 2.629, C15 2.619, H26 2.041

Double bonds: O1=C2, C6=O7
Aromatic bonds: C11:C12, C11:C16, C12:C13, C13:C14, C14:C15, C15:C16

SMILES: O=C(O)COC(=O)OCOc1ccccc1


19
C6H9NO2S
C -2.816 0.919 -4.403
C -1.410 -0.729 -3.124
C 0.814 0.002 -1.571
C 3.309 -1.471 -2.035
O 4.720 -1.743 -3.781
N 3.281 -2.393 0.390
C 0.970 -1.133 1.131
S 1.500 1.164 3.613
C -1.757 2.103 3.820
O 2.085 -0.311 5.919
H -4.410 0.307 -5.521
H -2.393 2.920 -4.377
H -1.854 -2.728 -3.197
H 1.132 2.040 -1.608
H 4.510 -3.445 1.391
H -0.561 -2.384 1.716
H -2.878 0.461 4.345
H -2.371 2.876 2.012
H -1.877 3.538 5.282

Bonds of each atom but hydrogen, with their lengths:
C1: C2 2.516, H11 2.041, H12 2.045
C2: C1 2.516, C3 2.809, H13 2.049
C3: C2 2.809, C4 2.934, C7 2.935, H14 2.063
C4: C3 2.934, O5 2.261, N6 2.595
O5: C4 2.261
N6: C4 2.595, C7 2.734, H15 1.902
C7: C3 2.935, N6 2.734, S8 3.423, H16 2.062
S8: C7 3.423, C9 3.396, O10 2.799
C9: S8 3.396, H17 2.056, H18 2.060, H19 2.052
O10: S8 2.799

Double bonds: C1=C2, C4=O5, S8=O10

SMILES: C=C[C@@H]1C(=O)N[C@H]1[S@@](C)=O


32
C13H14O5
C 7.531 0.558 -7.007
O 7.186 0.371 -4.364
C 4.891 1.066 -3.443
C 4.593 0.849 -0.828
C 2.327 1.506 0.290
C 0.308 2.401 -1.161
C -2.151 3.047 0.087
C -3.723 0.751 0.671
O -3.319 -1.377 0.022
O -5.803 1.448 2.058
C -7.028 -0.207 3.658
O -9.096 0.348 4.362
C -5.665 -2.569 4.485
C -2.921 -2.220 5.248
C -1.369 -4.591 5.329
O -2.061 -0.160 5.749
C 0.627 2.608 -3.750
C 2.900 1.949 -4.914
H 7.315 2.505 -7.651
H 9.447 -0.074 -7.371
H 6.204 -0.652 -8.020
H 6.166 0.165 0.280
H 2.108 1.324 2.317
H -3.301 4.297 -1.082
H -1.864 4.023 1.880
H -6.705 -3.292 6.110
H -5.779 -3.974 2.987
H 0.378 -4.259 6.348
H -2.425 -6.139 6.184
H -0.946 -5.124 3.383
H -0.912 3.291 -4.910
H 3.081 2.136 -6.937

Bonds of each atom but hydrogen, with their lengths:
C1: O2 2.672, H19 2.062, H20 2.050, H21 2.062
O2: C1 2.672, C3 2.569
C3: O2 2.569, C4 2.641, C18 2.628
C4: C3 2.641, C5 2.611, H22 2.042
C5: C4 2.611, C6 2.642, H23 2.047
C6: C5 2.642, C7 2.832, C17 2.617
C7: C6 2.832, C8 2.843, H24 2.062, H25 2.062
C8: C7 2.843, O9 2.261, O10 2.595
O9: C8 2.261
O10: C8 2.595, C11 2.608
C11: O10 2.608, O12 2.254, C13 2.850
O12: C11 2.254
C13: C11 2.850, C14 2.869, H26 2.060, H27 2.057
C14: C13 2.869, C15 2.835, O16 2.288
C15: C14 2.835, H28 2.050, H29 2.060, H30 2.062
O16: C14 2.288
C17: C6 2.617, C18 2.637, H31 2.045
C18: C3 2.628, C17 2.637, H32 2.040

Double bonds: C8=O9, C11=O12, C14=O16
Aromatic bonds: C3:C4, C3:C18, C4:C5, C5:C6, C6:C17, C17:C18

SMILES: COc1ccc(CC(=O)OC(=O)CC(C)=O)cc1